Conformers, computed (isolated molecules, atoms numbered as in the SMILES, hydrogens last, machine-learned potential, ±0.4 kJ/mol):

CN(CBr)C(=O)CCCl

conformer: shape | relative energy (kJ/mol)
1: C1-N2-C3-Br4 -77°; C1-N2-C5-O6 -9°; N2-C5-C7-C8 178°; C5-C7-C8-Cl9 -180° | 0.00
2: C1-N2-C3-Br4 76°; C1-N2-C5-O6 8°; N2-C5-C7-C8 -168°; C5-C7-C8-Cl9 76° | 3.34
3: C1-N2-C3-Br4 70°; C1-N2-C5-O6 -164°; N2-C5-C7-C8 166°; C5-C7-C8-Cl9 -75° | 6.60
4: C1-N2-C3-Br4 70°; C1-N2-C5-O6 -169°; N2-C5-C7-C8 -147°; C5-C7-C8-Cl9 72° | 8.44
5: C1-N2-C3-Br4 77°; C1-N2-C5-O6 10°; N2-C5-C7-C8 -82°; C5-C7-C8-Cl9 180° | 8.51

CS(=O)(=O)[C@@H](COC(F)(F)F)CC(=O)Nc1ccoc1

1: C1-S2-C5-C6 -71°; S2-C5-C6-O7 76°; C5-C6-O7-C8 169°; C6-O7-C8-F9 58°; S2-C5-C12-C13 164° | 0.00
2: C1-S2-C5-C6 87°; S2-C5-C6-O7 -68°; C5-C6-O7-C8 179°; C6-O7-C8-F9 -179°; S2-C5-C12-C13 -69°; hydrogen bond N15-H···O4 2.25 Å | 2.34
3: C1-S2-C5-C6 83°; S2-C5-C6-O7 -63°; C5-C6-O7-C8 -98°; C6-O7-C8-F9 56°; S2-C5-C12-C13 84° | 3.64
4: C1-S2-C5-C6 77°; S2-C5-C6-O7 -64°; C5-C6-O7-C8 -176°; C6-O7-C8-F9 63°; S2-C5-C12-C13 107°; hydrogen bond N15-H···O4 1.99 Å | 4.21
5: C1-S2-C5-C6 135°; S2-C5-C6-O7 -178°; C5-C6-O7-C8 179°; C6-O7-C8-F9 179°; S2-C5-C12-C13 67° | 7.08

CC(=O)C[C@@H](CO)N(C)C

1: C1-C2-C4-C5 -121°; C2-C4-C5-C6 71°; C4-C5-C6-O7 177°; C5-C6-O7-H19 -33°; C4-C5-N8-C9 -50°; hydrogen bond O7-H···N8 2.13 Å | 0.00
2: C1-C2-C4-C5 -97°; C2-C4-C5-C6 -57°; C4-C5-C6-O7 -42°; C5-C6-O7-H19 79°; C4-C5-N8-C9 65°; hydrogen bond O7-H···O3 2.02 Å | 0.71
3: C1-C2-C4-C5 77°; C2-C4-C5-C6 67°; C4-C5-C6-O7 179°; C5-C6-O7-H19 -36°; C4-C5-N8-C9 -50°; hydrogen bond O7-H···N8 2.16 Å | 1.47
4: C1-C2-C4-C5 -105°; C2-C4-C5-C6 -76°; C4-C5-C6-O7 74°; C5-C6-O7-H19 -59°; C4-C5-N8-C9 -165°; hydrogen bond O7-H···O3 1.88 Å | 5.46
5: C1-C2-C4-C5 102°; C2-C4-C5-C6 -61°; C4-C5-C6-O7 75°; C5-C6-O7-H19 32°; C4-C5-N8-C9 169°; hydrogen bond O7-H···N8 2.12 Å | 5.82